Reaction thermochemistry (calculated, isolated molecules, 298.15 K, ±0.8 kcal/mol)

reaction: type, ΔH (kcal/mol), Gibbs energy of reaction (kcal/mol), log10 K
CC(=O)C(N)C(=O)OCC(C)C + C#N (hydrogen cyanide) = CC(C)COC(=O)C(N)C(C)(O)C#N: addition of hydrogen cyanide to the carbonyl group, -13.1, -1.0, 0.8
CC(=O)C(N)C(=O)OCC(C)C + CO (methanol) = COC(C)(O)C(N)C(=O)OCC(C)C: addition of methanol to the carbonyl group, -12.5, 1.8, -1.3
CC(=O)C(N)C(=O)OCC(C)C + CN (methylamine) = CN=C(C)C(N)C(=O)OCC(C)C + O (water): imine formation with methylamine, -0.7, 0.5, -0.4
CC(=O)C(N)C(=O)OCC(C)C + ClCl (chlorine) = CC(=O)C(N)C(=O)OC(Cl)C(C)C + Cl (hydrogen chloride): chlorination of a saturated carbon, -30.5, -29.7, 21.8
CC(=O)C(N)C(=O)OCC(C)C + O (water) = CC(=O)C(N)C(=O)O + CC(C)CO: hydrolysis of the C(=O)-O bond, 2.8, 1.1, -0.8
CC(=O)C(N)C(=O)OCC(C)C + [H][H] (hydrogen) = CC(C)COC(=O)C(N)C(C)O: hydrogenation of the C=O bond, -17.7, -8.3, 6.0
CC(=O)C(N)C(=O)OCC(C)C + O (water) = CC(C)COC(=O)C(N)C(C)(O)O: hydration of the carbonyl group, -8.9, 3.4, -2.5
CC(=O)C(N)C(=O)OCC(C)C + NO (hydroxylamine) = CC(=NO)C(N)C(=O)OCC(C)C + O (water): oxime formation, -9.7, -8.4, 6.2